Reaction enthalpies from bond strengths, calculated (isolated molecules, 298.15 K, bond dissociation enthalpies in kJ/mol, ±2 kJ/mol)

CC(C)c1cscc1O + N (ammonia) -> CN (methylamine) + CCc1cscc1O: ΔH 49.4 kJ/mol
  broken: C-C in CC(C)c1cscc1O 319.3, N-H in N (ammonia) 448.6
  formed: C-N in CN (methylamine) 352.4, C-H in CCc1cscc1O 366.1

N#CC(CN)CS + OO (hydrogen peroxide) -> NCO + N#CC(O)CS: ΔH -226.2 kJ/mol
  broken: C-C in N#CC(CN)CS 312.2, O-O in OO (hydrogen peroxide) 209.5
  formed: C-O in NCO 386.6, C-O in N#CC(O)CS 361.3